# Computed geometry and vibrations of C=CC(=O)CCC(=O)CO, C7H10O3 (gas phase, Å, at the energy minimum)

Frequencies (harmonic, cm-1): 39, 46, 74, 125, 142, 194, 220, 292, 335, 403, 410, 417, 486, 533, 581, 634, 704, 754, 843, 880, 976, 979, 1005, 1023, 1025, 1046, 1113, 1158, 1202, 1226, 1254, 1276, 1307, 1315, 1391, 1407, 1450, 1457, 1461, 1466, 1493, 1668, 1735, 1771, 3011, 3044, 3050, 3059, 3101, 3112, 3159, 3189, 3250, 3725
Zero-point energy: 4.403 eV
Entropy at 298.15 K (vibrations below 60 cm^-1 counted as 60): 431.3 J/(mol K)
Rotational constants (GHz): 3.103, 0.657, 0.634

20
C=CC(=O)CCC(=O)CO
H 0.672 -0.964 1.551
O -2.019 1.710 2.823
H -1.955 2.288 2.051
C 0.855 -0.012 1.056
C 0.762 -0.816 -3.344
H 1.649 -0.292 -3.017
C -0.206 -1.162 -2.493
H 1.761 0.419 1.490
C -0.178 -0.876 -1.042
H -0.429 0.570 3.452
H -1.603 -0.279 2.441
H 1.923 -0.786 -0.660
H 1.161 0.776 -0.921
C -0.273 0.942 1.362
O -1.126 -1.187 -0.344
H -1.096 -1.678 -2.830
C 1.033 -0.195 -0.439
C -1.100 0.682 2.595
H 0.685 -1.043 -4.397
O -0.513 1.904 0.663